A relaxed molecule: computed positions (pm); atoms in no particular order

atom  x (pm)  y (pm)  z (pm)
C1    64.0    -263.9  -225.0
C2    163.1   -175.1  -183.2
C3    93.1    -362.1  -325.4
C4    -64.1   -256.5  -169.8
C5    133.9   -79.8   -86.9
H6    -24.3   180.3   368.2
C7    -112.3  5.4     173.4
H8    210.8   -10.7   -55.9
C9    -21.3   28.0    76.5
H10   35.9    368.1   127.9
H11   151.3   149.1   133.4
Si12  -148.1  119.8   315.6
C13   6.8     -72.3   -29.0
H14   -191.8  -154.7  -32.5
C15   60.4    153.4   74.7
H16   8.1     204.3   -134.3
H17   -211.8  40.5    422.6
H18   -240.9  228.0   277.0
H19   -164.1  -90.1   171.9
H20   -115.3  288.6   64.6
C21   -91.8   -161.4  -73.0
C22   67.0    237.1   -49.8
C23   -7.5    287.7   70.4
H24   -140.9  -324.4  -203.7
N25   116.6   -441.5  -406.4
H26   261.9   -181.0  -226.6
H27   161.1   283.5   -75.0

SMILES: N#Cc1ccc(/C(=C/[SiH3])C2CC2)cc1